**Computed bonds broken and formed (isolated molecules, 298.15 K, bond dissociation enthalpies in kcal/mol, machine-learned potential, ±0.5 kcal/mol)**

CC(C)CN=CCC#N + S -> CC(C)CN=CS + CC#N: ΔH -0.6 kcal/mol
  broken: C-C in CC(C)CN=CCC#N 82.0, S-H in S 90.9
  formed: C-S in CC(C)CN=CS 77.2, C-H in CC#N 96.3

CC(C)CN=CCC1CC1 + Cl -> CC(Cl)CN=CCC1CC1 + C: ΔH 1.1 kcal/mol
  broken: C-C in CC(C)CN=CCC1CC1 89.3, Cl-H in Cl 103.0
  formed: C-Cl in CC(Cl)CN=CCC1CC1 86.5, C-H in C 104.7

CC(C)CN=CCC=O + F -> CF + CCCN=CCC=O: ΔH 15.8 kcal/mol
  broken: C-C in CC(C)CN=CCC=O 89.7, F-H in F 136.3
  formed: C-F in CF 110.3, C-H in CCCN=CCC=O 99.9

CC(C)CN=CCS + OO -> OCN=CCS + CC(C)O: ΔH -53.3 kcal/mol
  broken: C-C in CC(C)CN=CCS 76.6, O-O in OO 50.1
  formed: C-O in OCN=CCS 84.6, C-O in CC(C)O 95.4

CC(C)CN=CC[N+](=O)[O-] + CCl -> C[N+](=O)[O-] + CC(C)CN=CCCl: ΔH -1.1 kcal/mol
  broken: N-C in CC(C)CN=CC[N+](=O)[O-] 48.0, C-Cl in CCl 83.6
  formed: N-C in C[N+](=O)[O-] 60.5, C-Cl in CC(C)CN=CCCl 72.2

CC=NCC + OO -> O + CCN=CCO: ΔH -62.6 kcal/mol
  broken: H-C in CC=NCC 91.1, O-O in OO 50.1
  formed: H-O in O 118.6, C-O in CCN=CCO 85.2

CC=NCC(=O)OC + [H][H] -> COC=O + CC=NC: ΔH -4.6 kcal/mol
  broken: C-C in CC=NCC(=O)OC 79.8, H-H in [H][H] 104.1
  formed: C-H in COC=O 99.4, C-H in CC=NC 89.1